Geometry and vibrations (calculated, isolated molecules, Å, at the energy minimum)

COC(=O)CSC(=O)COC(F)(F)F, C6H7F3O4S

21
COC(=O)CSC(=O)COC(F)(F)F
H -1.0624 -0.8304 -3.0957
F -2.2347 -1.8758 3.0629
H 2.9536 -1.1802 -0.3488
O -1.0642 -0.0962 2.7332
C 0.2974 0.8950 0.9604
H -0.1142 0.6613 -3.3646
C 2.2959 -0.3125 -0.3034
H -0.4690 1.8462 2.6960
C -0.0689 -0.4005 -3.1394
O 0.5685 1.7764 0.1824
F -2.2474 -1.0155 1.0846
O 0.4921 -0.6004 -1.8353
H 2.8945 0.5613 -0.0634
S 1.1340 -0.6518 1.0255
H -1.6901 1.4540 1.4769
C -0.8010 1.0907 1.9882
H 0.5371 -0.9010 -3.8893
F -3.2850 -0.0342 2.6812
O 2.3397 0.4511 -2.5570
C -2.1913 -0.7452 2.3906
C 1.7157 -0.0921 -1.6848

Vibrational wavenumbers, cm⁻¹: 17, 36, 42, 58, 64, 78, 148, 158, 168, 177, 239, 267, 321, 364, 412, 447, 492, 505, 543, 575, 603, 629, 665, 667, 686, 791, 872, 881, 917, 1003, 1058, 1099, 1157, 1186, 1202, 1208, 1220, 1241, 1279, 1311, 1317, 1329, 1387, 1432, 1479, 1485, 1497, 1507, 1740, 1799, 3069, 3082, 3088, 3149, 3151, 3154, 3184
Zero-point energy: 3.821 eV
Entropy at 298.15 K (vibrations below 60 cm^-1 counted as 60): 518.1 J/(mol K)
Rotational constants (GHz): 1.173, 0.326, 0.306

COCC(=O)SCC(=O)O, C5H8O4S

18
COCC(=O)SCC(=O)O
H 2.8800 1.8378 -1.0851
O -0.0356 -2.2362 -0.7580
O -1.4561 -3.4100 0.5193
H -1.5091 -3.9156 -0.3015
O 1.1469 2.2955 -0.1515
H -0.7030 2.8752 0.4147
S 0.5141 -0.0702 1.2706
H 1.5895 0.6459 -1.3457
C -0.5974 -2.3981 0.2884
C 1.8163 1.7109 -1.2590
H 1.5336 2.2185 -2.1839
H -0.6236 2.2476 -1.2415
O -1.7919 0.3160 0.0463
H 0.0632 -2.1444 2.2945
C -0.4498 -1.5556 1.5350
C -0.2387 2.1242 -0.2252
C -0.6976 0.7645 0.2762
H -1.4407 -1.3062 1.9063

Vibrational wavenumbers, cm⁻¹: 31, 40, 64, 96, 140, 169, 215, 219, 273, 390, 401, 464, 495, 510, 582, 615, 630, 646, 798, 890, 912, 955, 1018, 1109, 1150, 1172, 1188, 1207, 1235, 1280, 1309, 1367, 1383, 1431, 1469, 1489, 1506, 1514, 1749, 1830, 3013, 3030, 3080, 3082, 3100, 3142, 3154, 3772
Zero-point energy: 3.677 eV
Entropy at 298.15 K (vibrations below 60 cm^-1 counted as 60): 442.9 J/(mol K)
Rotational constants (GHz): 2.215, 0.662, 0.644

COCC(=O)SCCC#N, C6H9NO2S

19
COCC(=O)SCCC#N
S -1.1183 0.2470 0.4959
H 1.6126 -0.2540 1.4431
O 0.0840 1.1058 -1.6963
H 1.9676 1.9812 -0.1268
O 0.9861 1.7188 1.6875
H -1.7314 -2.1974 -2.2714
H 2.9028 0.9379 1.7509
H 0.6046 3.0567 0.2241
H -2.1760 0.1410 -1.6337
C -1.9686 -0.5906 -0.8566
H -2.9076 -0.9454 -0.4369
H -0.2321 -1.3734 -1.8641
C -1.1681 -1.7471 -1.4535
H 1.7879 0.4652 3.0539
N -0.6601 -3.6008 0.3250
C 1.8752 0.6549 1.9893
C -0.8768 -2.7863 -0.4663
C 0.9737 2.0357 0.3264
C 0.0444 1.1506 -0.4905

Vibrational wavenumbers, cm⁻¹: 34, 47, 86, 104, 138, 158, 165, 216, 271, 330, 371, 390, 468, 500, 556, 580, 619, 696, 802, 929, 955, 980, 1018, 1050, 1109, 1172, 1186, 1196, 1234, 1242, 1309, 1328, 1361, 1367, 1455, 1467, 1483, 1488, 1504, 1511, 1736, 2299, 3014, 3030, 3067, 3080, 3081, 3098, 3123, 3145, 3157
Zero-point energy: 4.011 eV
Entropy at 298.15 K (vibrations below 60 cm^-1 counted as 60): 446.4 J/(mol K)
Rotational constants (GHz): 1.696, 0.739, 0.611

COCC(=O)SCCCl, C5H9ClO2S

18
COCC(=O)SCCCl
H 0.8214 -3.6582 -0.4454
O 1.2597 0.4836 1.1177
H -0.6359 -3.4872 -1.4500
O -0.6568 -2.3805 0.2395
S -0.7222 0.3296 -0.6273
C -0.0795 2.0067 -0.8189
H 1.0067 1.9654 -0.7869
C 0.3993 -0.2120 0.6387
H -1.6943 2.9678 0.2487
C -0.6100 2.9198 0.2638
H -0.3567 -1.5739 2.0660
H 0.5758 -2.1916 -1.4278
H 1.1306 -2.1048 1.2649
C 0.1538 -1.6393 1.1049
H -0.2634 2.6048 1.2422
C 0.0768 -2.9562 -0.8280
Cl -0.0062 4.5811 0.0001
H -0.3993 2.3448 -1.8022

Vibrational wavenumbers, cm⁻¹: 41, 56, 78, 111, 127, 153, 209, 235, 252, 328, 392, 469, 500, 579, 616, 739, 751, 781, 956, 987, 1021, 1074, 1107, 1158, 1173, 1187, 1235, 1248, 1310, 1311, 1334, 1368, 1460, 1467, 1488, 1491, 1504, 1512, 1743, 3013, 3030, 3078, 3082, 3100, 3103, 3142, 3156, 3174
Zero-point energy: 3.808 eV
Entropy at 298.15 K (vibrations below 60 cm^-1 counted as 60): 440.6 J/(mol K)
Rotational constants (GHz): 3.434, 0.458, 0.428

COCC(=O)SC[S@](C)=O, C5H10O3S2

20
COCC(=O)SC[S@](C)=O
H 2.3759 0.5278 -0.9045
O -1.7767 0.6858 1.5869
H 0.9985 2.8580 0.2512
C 2.9237 0.8990 -0.0399
H -0.1071 -1.7983 -0.3643
C -2.4507 -0.6860 -0.2612
S -0.3663 1.0975 -0.6293
H -3.3638 -0.1869 -0.5874
H 3.3016 1.9064 -0.2075
C -1.5987 0.3561 0.4466
C -0.8648 -2.2092 -1.0357
H -0.3977 -2.5333 -1.9602
O 1.2734 -0.4741 1.4705
O -1.8347 -1.2297 -1.3895
C 0.5317 1.9601 0.6512
H 3.7434 0.2277 0.2020
H -1.3510 -3.0611 -0.5545
H -2.7125 -1.4442 0.4825
H -0.1547 2.2091 1.4586
S 1.8305 0.8954 1.3843

Vibrational wavenumbers, cm⁻¹: 47, 50, 69, 89, 149, 178, 204, 209, 228, 245, 327, 341, 391, 453, 464, 497, 581, 602, 628, 692, 766, 818, 952, 953, 969, 1016, 1094, 1113, 1140, 1170, 1190, 1226, 1236, 1310, 1329, 1367, 1408, 1455, 1468, 1475, 1490, 1509, 1520, 1768, 3012, 3029, 3041, 3073, 3083, 3098, 3146, 3150, 3152, 3158
Zero-point energy: 4.161 eV
Entropy at 298.15 K (vibrations below 60 cm^-1 counted as 60): 462.1 J/(mol K)
Rotational constants (GHz): 1.578, 0.667, 0.608

COCC(=O)SCc1cccs1, C8H10O2S2

22
COCC(=O)SCc1cccs1
H 3.1775 0.0789 -3.4849
O -0.4760 -1.4167 1.5534
C -2.9204 1.3136 -0.2834
H 2.3869 1.1019 1.6051
C -2.4226 -0.0251 1.5674
H 1.6611 -0.4886 1.8958
C -0.9281 -0.3003 1.4792
H -2.6967 -0.1034 2.6198
H 2.1466 -2.2124 -2.7223
H -3.1623 2.3421 -0.5320
H -2.9363 -0.8182 1.0164
O -2.7841 1.2520 1.1266
S 2.7635 1.0161 -1.2729
H 1.3400 -2.1048 -0.2061
C 1.6816 0.3662 1.2236
C 2.0314 -0.0702 -0.1576
C 2.7702 -0.1590 -2.5174
H -3.7277 0.6572 -0.6173
C 2.2318 -1.3399 -2.0933
H -1.9930 1.0319 -0.7874
S 0.0513 1.1676 1.3252
C 1.8052 -1.2890 -0.7376

Vibrational wavenumbers, cm⁻¹: 27, 33, 61, 84, 119, 146, 168, 184, 216, 308, 329, 394, 468, 490, 504, 565, 578, 608, 617, 680, 710, 731, 762, 857, 868, 882, 922, 957, 1018, 1058, 1095, 1106, 1142, 1173, 1187, 1221, 1234, 1274, 1292, 1310, 1367, 1396, 1451, 1468, 1476, 1488, 1504, 1512, 1576, 1736, 3010, 3029, 3076, 3077, 3099, 3139, 3152, 3216, 3229, 3256
Zero-point energy: 4.565 eV
Entropy at 298.15 K (vibrations below 60 cm^-1 counted as 60): 474.5 J/(mol K)
Rotational constants (GHz): 1.316, 0.397, 0.389